Geometry, computed (gas phase, Å, at the energy minimum):

20
C6H11FO2
H 0.6759 2.3946 0.4238
H 1.4576 0.8067 0.3180
O 1.1236 -0.6688 -1.3930
H -0.2311 1.1035 -3.5724
H -1.0321 -0.9974 0.3796
H -1.4835 -0.9149 2.0718
C 0.5037 1.3276 0.3090
H -0.0139 1.1057 2.3518
C 0.3120 0.1491 -1.7474
O -0.0927 1.1866 -0.9960
H -1.3850 1.3561 1.2851
F 0.9655 -1.1453 2.9998
H 1.3542 -1.3212 1.0322
C -0.3885 0.1504 -3.0730
C -0.4366 0.8269 1.3849
C 0.5306 -1.4951 1.7208
H 0.2982 -2.5586 1.7386
H -0.0112 -0.6626 -3.6821
H -1.4592 0.0339 -2.9165
C -0.6874 -0.6774 1.3651

Structure: CC(=O)OCCCCF

30
C12H16O2
C -2.0325 0.9324 2.0789
H -0.6455 -2.0365 1.7344
C 1.7015 -0.7461 -3.7859
H -2.9070 2.7184 2.8850
C 0.1419 -0.9388 0.0618
C 0.0664 0.2695 3.0267
H -1.0628 3.1117 4.4889
C -0.8932 -1.1341 1.1723
C -2.0706 2.0349 2.9279
H 2.3469 -1.9971 -5.3752
C -0.9653 0.0370 2.1149
O 2.4632 0.1617 -4.0015
H -2.8414 0.7645 1.3791
H -1.1725 0.0867 -1.3029
H 0.9013 -0.4192 3.0708
H -0.2377 1.1556 -0.2701
H 0.8417 1.5307 4.5769
C -1.0358 2.2567 3.8283
C 0.0343 1.3680 3.8767
C 1.6102 -2.0151 -4.5806
C 0.8327 0.4307 -1.9466
H -1.8748 -1.2990 0.7227
H 1.7836 -2.8674 -3.9271
H 1.8378 0.5556 -1.5433
H 0.6079 1.2988 -2.5643
C -0.1875 0.2329 -0.8524
H 0.6106 -2.1168 -4.9975
O 0.8126 -0.7449 -2.7776
H 1.1264 -0.7788 0.5105
H 0.2073 -1.8518 -0.5312

Structure: CC(=O)OCCCCc1ccccc1

26
C7H15O3P
H -2.7617 1.6104 0.3031
H 0.4798 -4.4727 -1.9676
O -1.0660 -2.2159 -0.5236
H -1.8215 1.0818 1.7163
H 0.2594 -0.7254 1.0664
H 1.0491 1.5154 1.7734
H -1.3857 4.1885 0.3387
C -0.5234 3.6575 0.7388
C 1.0670 -0.6953 -0.9079
C 1.0227 1.2608 0.7116
H 0.8956 -4.6140 -0.2672
O -0.3987 2.0788 -1.5099
C 0.1372 -4.2536 -0.9586
O 1.1310 -2.1313 -1.0003
H 2.0115 -0.6284 1.0063
H 0.3756 4.2158 0.4823
H 0.1787 -0.3388 -1.4221
C -0.0311 -2.7725 -0.7974
H -0.8087 -4.7473 -0.7698
H 1.9443 -0.3406 -1.4429
P -0.4428 2.0312 -0.0328
C -1.8458 1.1184 0.6271
H -1.8324 0.1039 0.2279
H -0.6109 3.5867 1.8221
H 1.8823 1.7450 0.2407
C 1.0948 -0.2584 0.5451

Structure: CC(=O)OCCCP(C)(C)=O

18
C5H10O2S
O -0.3875 -0.1972 0.9785
H 0.7466 3.4363 -1.8057
H -2.0267 0.2002 -0.2168
H -0.2270 -1.8595 2.9665
C -0.2194 0.6332 -1.3058
C -1.0340 0.6017 -0.0303
H 1.7782 1.0728 -2.0113
H -0.1004 -3.3069 1.9342
O -1.2745 -2.0432 0.0458
C 0.1068 -2.2456 2.0061
H 1.1777 -2.0673 1.9332
H 1.6873 0.6951 -0.2995
C 1.1776 1.2067 -1.1151
C -0.6006 -1.5239 0.8984
H -0.7656 1.2261 -2.0424
H -1.1061 1.5924 0.4098
S 1.2095 2.9599 -0.6447
H -0.1419 -0.3809 -1.7011

Structure: CC(=O)OCCCS

30
C12H16O2
H 1.5453 -1.0355 -0.5366
C 2.3642 -0.9268 0.1747
C -1.1749 1.9631 0.8048
C -0.7054 0.8340 -1.4097
C -1.0828 0.7391 -0.0729
H -0.9079 2.8454 0.2186
H -1.7017 -0.6332 1.4613
H -0.4497 1.8020 -1.8213
H 1.7208 2.0303 2.7611
H 2.6454 -1.8972 0.5682
H 0.1071 -3.2682 -2.4668
C 1.1644 2.1245 1.8301
C -0.8625 -2.7821 -2.5866
C 1.9043 -0.0473 1.2958
C -1.3385 -1.6516 -0.3832
H -0.3523 -0.1903 -3.2590
H -0.9781 -2.5301 -3.6392
C -0.3172 1.9111 2.0718
H -2.2171 2.0939 1.1049
H -1.5932 -2.6195 0.0301
H 3.2007 -0.4658 -0.3451
H -0.4656 0.9659 2.5925
O 1.7080 1.2119 0.8640
H -1.6287 -3.5093 -2.3229
C -0.9594 -1.5563 -1.7224
O 1.7155 -0.3979 2.4335
C -1.4005 -0.5246 0.4270
C -0.6467 -0.2941 -2.2223
H -0.6391 2.7022 2.7531
H 1.3455 3.1062 1.3966

Structure: CC(=O)OCCCc1ccc(C)cc1

26
C8H16O2
C 2.0396 1.2899 0.2519
C 0.1981 -0.4294 0.1248
H -0.5012 2.3094 0.1432
H 0.6408 0.2162 -1.8857
H -0.1816 -2.2051 -1.9047
C -0.2216 -0.1149 -1.3063
H -0.6696 -0.8127 0.6688
H -0.9482 -1.1547 -3.0688
C 1.1680 0.2042 2.3107
H 1.8092 1.7425 -0.7124
H 1.9060 -0.5954 2.2294
C -0.8240 -1.3284 -1.9975
H 0.2930 -0.1939 2.8266
O -2.8871 -0.9914 -0.7835
H 2.7769 0.5009 0.0913
H 0.9383 -1.2371 0.1007
O -2.5737 -2.9119 -1.8884
H 0.1560 2.6385 1.7429
H 2.4998 2.0579 0.8753
H 1.5938 0.9963 2.9283
H -3.4617 -3.0477 -1.5354
C -2.1864 -1.6871 -1.4708
H -1.1575 1.4717 1.5504
H -0.9537 0.6924 -1.3187
C -0.2410 1.8530 1.0979
C 0.7880 0.7366 0.9302

Structure: CC(C)(C)CCCC(=O)O